Computed reaction thermochemistry (gas phase, 298.15 K, ±0.4 to 1.2 kcal/mol)

reaction: heat of reaction (kcal/mol)
CC(C)(C)c1cccc(C(=O)CC(F)(F)F)c1 + C → CC(=O)c1cccc(C(C)(C)C)c1 + CC(F)(F)F: -2.9
CC(C)(C)c1cccc(C(=O)CC(F)(F)F)c1 + O[N+](=O)[O-] → CC(C)(C)c1cc(C(=O)CC(F)(F)F)ccc1[N+](=O)[O-] + O: -22.1
CC(C)(C)c1cccc(C(=O)CC(F)(F)F)c1 + ClCl → CC(C)(C)c1cc(Cl)cc(C(=O)CC(F)(F)F)c1 + Cl: -29.0
CC(C)(C)c1cccc(C(=O)CC(F)(F)F)c1 + ClCl → CC(C)(C)c1cccc(C(=O)C(Cl)C(F)(F)F)c1 + Cl: -21.9
CC(C)(C)c1cccc(C(=O)CC(F)(F)F)c1 + CO → COC(O)(CC(F)(F)F)c1cccc(C(C)(C)C)c1: -8.8
CC(C)(C)c1cccc(C(=O)CC(F)(F)F)c1 + ClCl → CC(C)(CCl)c1cccc(C(=O)CC(F)(F)F)c1 + Cl: -28.4
CC(C)(C)c1cccc(C(=O)CC(F)(F)F)c1 + [H][H] → CC(C)(C)c1cccc(C(O)CC(F)(F)F)c1: -15.1
CC(C)(C)c1cccc(C(=O)CC(F)(F)F)c1 + CN → CN=C(CC(F)(F)F)c1cccc(C(C)(C)C)c1 + O: -1.2
COC(=O)c1nnn[nH]1 + C → COC=O + Cc1nnn[nH]1: 2.5
COC(=O)c1nnn[nH]1 + O → CO + O=C(O)c1nnn[nH]1: 5.2
COC(=O)c1nnn[nH]1 + ClCl → O=C(OCCl)c1nnn[nH]1 + Cl: -26.6
FC(F)(F)c1cn[nH]n1 + C → Cc1cn[nH]n1 + FC(F)F: 0.9
FC(F)(F)c1cn[nH]n1 + ClCl → FC(F)(F)c1n[nH]nc1Cl + Cl: -23.9
FC(F)(F)c1cn[nH]n1 + O[N+](=O)[O-] → O=[N+]([O-])c1n[nH]nc1C(F)(F)F + O: -18.1
CC(=O)NCC=CCCl + C → C=CCNC(C)=O + CCCl: 4.1
CC(=O)NCC=CCCl + O → CC(=O)O + NCC=CCCl: 5.6
CC(=O)NCC=CCCl + O → CC(=O)NCC(O)CCCl: -14.1
CC(=O)NCC=CCCl + ClCl → CC(=O)NCC=CC(Cl)Cl + Cl: -26.5
CC(=O)NCC=CCCl + O → CC(=O)NCC=CCO + Cl: 4.0
CC(=O)NCC=CCCl + Cl → CC(=O)NCC(Cl)CCCl: -18.9
CC(=O)NCC=CCCl + Cl → CC(=O)NCCC(Cl)CCl: -15.8
CC(=O)NCC=CCCl + ClCl → CC(=O)NC(Cl)C=CCCl + Cl: -30.1
C=COCC1CO1 + O → OCCOCC1CO1: -6.9
C=COCC1CO1 + ClCl → C=COCC1OC1Cl + Cl: -30.0
C=COCC1CO1 + O → CC(O)OCC1CO1: -18.1
C=COCC1CO1 + Cl → CC(Cl)OCC1CO1: -18.0
C=COCC1CO1 + C → C=COC + CC1CO1: 3.3
C=COCC1CO1 + Cl → ClCCOCC1CO1: -10.5
C=COCC1CO1 + O → C=COCC(O)CO: -24.2
C=COCC1CO1 + C=CC=C → C1=CCC(OCC2CO2)CC1: -37.7
NC(=O)c1cnc(C=O)cn1 + CN → CN=Cc1cnc(C(N)=O)cn1 + O: -7.7
NC(=O)c1cnc(C=O)cn1 + O[N+](=O)[O-] → NC(=O)c1cnc(C=O)c([N+](=O)[O-])n1 + O: -20.0
NC(=O)c1cnc(C=O)cn1 + O[N+](=O)[O-] → NC(=O)c1ncc(C=O)nc1[N+](=O)[O-] + O: -19.2
NC(=O)c1cnc(C=O)cn1 + ClCl → NC(=O)c1cnc(C=O)c(Cl)n1 + Cl: -25.7
NC(=O)c1cnc(C=O)cn1 + OO → NC(=O)c1cnc(C(=O)O)cn1 + O: -87.3
NC(=O)c1cnc(C=O)cn1 + CO → COC(O)c1cnc(C(N)=O)cn1: -12.0
CCCOCC(C)=O + CN → CCCOCC(C)=NC + O: -0.7
CCCOCC(C)=O + ClCl → CCCOCC(=O)CCl + Cl: -24.6
CCCOCC(C)=O + CO → CCCOCC(C)(O)OC: -10.6
CCCOCC(C)=O + ClCl → CCCOC(Cl)C(C)=O + Cl: -32.4
CCCOCC(C)=O + C → CC + CCCOCC=O: 10.6
CCCOCC(C)=O + NO → CCCOCC(C)=NO + O: -11.0
CCCOCC(C)=O + [H][H] → CCCOCC(C)O: -17.0
CCCOCC(C)=O + C#N → CCCOCC(C)(O)C#N: -13.5
COC(=O)SC1(Nc2cc(S(N)(=O)=O)cnn2)NC1[N+](=O)[O-] + OO → COC(=O)S(=O)C1(Nc2cc(S(N)(=O)=O)cnn2)NC1[N+](=O)[O-] + O: -41.0
COC(=O)SC1(Nc2cc(S(N)(=O)=O)cnn2)NC1[N+](=O)[O-] + O[N+](=O)[O-] → COC(=O)SC1(Nc2nncc(S(N)(=O)=O)c2[N+](=O)[O-])NC1[N+](=O)[O-] + O: -18.9
COC(=O)SC1(Nc2cc(S(N)(=O)=O)cnn2)NC1[N+](=O)[O-] + O[N+](=O)[O-] → COC(=O)SC1(Nc2cc(S(N)(=O)=O)c([N+](=O)[O-])nn2)NC1[N+](=O)[O-] + O: -17.2
COC(=O)SC1(Nc2cc(S(N)(=O)=O)cnn2)NC1[N+](=O)[O-] + ClCl → COC(=O)SC1(Nc2cc(S(N)(=O)=O)cnn2)NC1(Cl)[N+](=O)[O-] + Cl: -22.4
COC(=O)SC1(Nc2cc(S(N)(=O)=O)cnn2)NC1[N+](=O)[O-] + O → CO + NS(=O)(=O)c1cnnc(NC2(SC(=O)O)NC2[N+](=O)[O-])c1: 7.6
COC(=O)SC1(Nc2cc(S(N)(=O)=O)cnn2)NC1[N+](=O)[O-] + ClCl → NS(=O)(=O)c1cnnc(NC2(SC(=O)OCCl)NC2[N+](=O)[O-])c1 + Cl: -23.1
COC(=O)SC1(Nc2cc(S(N)(=O)=O)cnn2)NC1[N+](=O)[O-] + 3 [H][H] → COC(=O)SC1(Nc2cc(S(N)(=O)=O)cnn2)NC1N + 2 O: -109.9
COC(=O)SC1(Nc2cc(S(N)(=O)=O)cnn2)NC1[N+](=O)[O-] + ClCl → COC(=O)SC1(Nc2cc(S(N)(=O)=O)c(Cl)nn2)NC1[N+](=O)[O-] + Cl: -23.0
FC(F)(F)c1ccnc(C2CC2)n1 + O[N+](=O)[O-] → O=[N+]([O-])c1cc(C(F)(F)F)nc(C2CC2)n1 + O: -25.5
FC(F)(F)c1ccnc(C2CC2)n1 + [H][H] → CCCc1nccc(C(F)(F)F)n1: -33.8
FC(F)(F)c1ccnc(C2CC2)n1 + ClCl → FC(F)(F)c1cc(Cl)nc(C2CC2)n1 + Cl: -30.3
FC(F)(F)c1ccnc(C2CC2)n1 + ClCl → FC(F)(F)c1ccnc(C2CC2Cl)n1 + Cl: -27.2
FC(F)(F)c1ccnc(C2CC2)n1 + ClCl → FC(F)(F)c1ccnc(C2(Cl)CC2)n1 + Cl: -25.2
FC(F)(F)c1ccnc(C2CC2)n1 + ClCl → FC(F)(F)c1nc(C2CC2)ncc1Cl + Cl: -24.0
FC(F)(F)c1ccnc(C2CC2)n1 + [H][H] → CC(C)c1nccc(C(F)(F)F)n1: -35.1
NCCOC(=O)C(O)O + ClCl → NC(Cl)COC(=O)C(O)O + Cl: -34.1
NCCOC(=O)C(O)O → NCCOC(=O)C(=O)O + [H][H]: 8.2
NCCOC(=O)C(O)O + ClCl → NCC(Cl)OC(=O)C(O)O + Cl: -29.9
NCCOC(=O)C(O)O + C → CCOC(=O)C(O)O + CN: 5.5
NCCOC(=O)C(O)O + C → CCN + COC(=O)C(O)O: 6.2
NCCOC(=O)C(O)O + O → NCCO + O=C(O)C(O)O: 4.5
C=CC=C(C(=O)[SiH3])N(C)C + C=CC=C → CN(C)C(=CC1CC=CCC1)C(=O)[SiH3]: -35.8
C=CC=C(C(=O)[SiH3])N(C)C + CN → C=CC=C(C([SiH3])=NC)N(C)C + O: -5.2
C=CC=C(C(=O)[SiH3])N(C)C + C=C → CN(C)C1(C(=O)[SiH3])C=CCCC1: -37.4
C=CC=C(C(=O)[SiH3])N(C)C + Cl → CC(Cl)C=C(C(=O)[SiH3])N(C)C: -13.4
C=CC=C(C(=O)[SiH3])N(C)C + Cl → C=CCC(Cl)(C(=O)[SiH3])N(C)C: -9.5
C=CC=C(C(=O)[SiH3])N(C)C + C#N → C=CC=C(N(C)C)C(O)([SiH3])C#N: -10.5
C=CC=C(C(=O)[SiH3])N(C)C + NO → C=CC=C(C([SiH3])=NO)N(C)C + O: -17.4
C=CC=C(C(=O)[SiH3])N(C)C + O → CN(C)C(=CCCO)C(=O)[SiH3]: -4.5
C#CCC#[N+][O-] + [H][H] → C=CCC#[N+][O-]: -44.4
C#CCC#[N+][O-] + C → C#CC + CC#[N+][O-]: -3.5
C#CCC#[N+][O-] + C → C#CCC + C#[N+][O-]: 1.8
C#CCC#[N+][O-] + ClCl → C#CC(Cl)C#[N+][O-] + Cl: -21.4